## Computed enthalpies of isomers (gas phase, 298.15 K)

### C8H16F3NOSi (±0.03 eV)

| isomer | enthalpy above the lowest of these (eV) |
| --- | --- |
| CN(/C=C/[Si](C)(C)C)COC(F)(F)F | 1.083 |
| CN(CC(F)(F)F)C(=O)C[Si](C)(C)C | 0.000 |

### C9H8N4OS (±0.011 eV)

| isomer | enthalpy above the lowest of these (eV) |
| --- | --- |
| O/N=C/c1nc(CS)c2ncccc2n1 | 0.032 |
| O/N=C\c1nc(CS)c2ncccc2n1 | 0.000 |